Bond dissociation enthalpies (computed, isolated molecules, 298.15 K, machine-learned potential, ±0.02 eV)

CC(=O)OC(C)(N)O

bond: radicals formed | bond dissociation enthalpy (eV)
- C-C: CC(=O)O[C](N)O + methyl radical, [CH3] | 3.856
- C-N: C[C](O)OC(C)=O + amino radical, [NH2] | 3.946
- C-C: methyl radical, [CH3] + CC(N)(O)O[C]=O | 4.037
- C-O: CC([O])=O + C[C](N)O | 4.060
- C-O: acetyl radical, C[C]=O + CC(N)([O])O | 4.264
- C-H: [CH2]C(=O)OC(C)(N)O + hydrogen atom, [H] | 4.269
- C-O: C[C](N)OC(C)=O + hydroxyl radical, [OH] | 4.373
- C-H: [CH2]C(N)(O)OC(C)=O + hydrogen atom, [H] | 4.510
- N-H: CC(=O)OC(C)([NH])O + hydrogen atom, [H] | 4.523
- O-H: CC(=O)OC(C)(N)[O] + hydrogen atom, [H] | 4.688

Sc1nccs1

- S-H: [S]c1nccs1 + hydrogen atom, [H] | 3.448
- C-S: sulfanyl radical, [SH] + [c]1nccs1 | 3.761
- C-H: Sc1n[c]cs1 + hydrogen atom, [H] | 4.970
- C-H: Sc1nc[c]s1 + hydrogen atom, [H] | 5.152

CC(=O)C=NOC(C)=O

- N-O: CC(=O)C=[N] + CC([O])=O | 2.185
- C-O: CC(=O)C=N[O] + acetyl radical, C[C]=O | 3.080
- C-C: methyl radical, [CH3] + CC(=O)ON=C[C]=O | 3.857
- C-C: acetyl radical, C[C]=O + [CH]=NOC(C)=O | 3.871
- C-C: CC(=O)C=NO[C]=O + methyl radical, [CH3] | 4.054
- C-H: [CH2]C(=O)C=NOC(C)=O + hydrogen atom, [H] | 4.160
- C-H: [CH2]C(=O)ON=CC(C)=O + hydrogen atom, [H] | 4.272
- C-H: CC(=O)[C]=NOC(C)=O + hydrogen atom, [H] | 4.569

OCC=COCB(O)O

- C-O: [O]C=CCO + [CH2]B(O)O | 2.605
- C-O: hydroxyl radical, [OH] + [CH2]C=COCB(O)O | 3.442
- C-H: O[CH]C=COCB(O)O + hydrogen atom, [H] | 3.455
- C-H: OCC=CO[CH]B(O)O + hydrogen atom, [H] | 3.945
- C-O: [CH]=CCO + [O]CB(O)O | 4.296
- C-C: [CH2]O + [CH]=COCB(O)O | 4.361
- C-B: [CH2]OC=CCO + O[B]O | 4.437
- O-H: [O]CC=COCB(O)O + hydrogen atom, [H] | 4.597
- C-H: OCC=[C]OCB(O)O + hydrogen atom, [H] | 4.821
- C-H: OC[C]=COCB(O)O + hydrogen atom, [H] | 4.822
- O-H: [O]B(O)COC=CCO + hydrogen atom, [H] | 5.082
- B-O: O[B]COC=CCO + hydroxyl radical, [OH] | 6.557

NCc1ccc(S)[nH]1

- S-H: NCc1ccc([S])[nH]1 + hydrogen atom, [H] | 3.049
- C-N: amino radical, [NH2] + [CH2]c1ccc(S)[nH]1 | 3.129
- C-H: N[CH]c1ccc(S)[nH]1 + hydrogen atom, [H] | 3.582
- N-H: NCC1=CC=C(S)[N]1 + hydrogen atom, [H] | 3.757
- C-S: NCc1cc[c][nH]1 + sulfanyl radical, [SH] | 4.144
- N-H: [NH]Cc1ccc(S)[nH]1 + hydrogen atom, [H] | 4.355
- C-C: [CH2]N + Sc1cc[c][nH]1 | 4.526
- C-H: NCc1[c]cc(S)[nH]1 + hydrogen atom, [H] | 5.165
- C-H: NCc1c[c]c(S)[nH]1 + hydrogen atom, [H] | 5.191

C#CC(=CCl)C1CC1

- C-Cl: [CH]=C(C#C)C1CC1 + chlorine atom, [Cl] | 4.207
- C-H: C#CC(=CCl)[C]1CC1 + hydrogen atom, [H] | 4.243
- C-C: C#C[C]=CCl + [CH]1CC1 | 4.494
- C-H: C#CC(=CCl)C1[CH]C1 + hydrogen atom, [H] | 4.772
- C-H: C#CC(=[C]Cl)C1CC1 + hydrogen atom, [H] | 4.804
- C-H: [C]#CC(=CCl)C1CC1 + hydrogen atom, [H] | 5.559
- C-C: [C]#C + ClC=[C]C1CC1 | 5.852

CS(=O)(=O)C=S

- C-S: C[S](=O)=O + [CH]=S | 2.597
- C-S: methyl radical, [CH3] + O=[S](=O)C=S | 3.212
- C-H: CS(=O)(=O)[C]=S + hydrogen atom, [H] | 4.002
- C-H: [CH2]S(=O)(=O)C=S + hydrogen atom, [H] | 4.532

NC(=S)Nc1cccs1

- C-N: N[C]=S + [NH]c1cccs1 | 3.070
- N-H: NC(=S)[N]c1cccs1 + hydrogen atom, [H] | 3.539
- C-N: amino radical, [NH2] + S=[C]Nc1cccs1 | 4.077
- C-N: [NH]C(N)=S + [c]1cccs1 | 4.228
- N-H: [NH]C(=S)Nc1cccs1 + hydrogen atom, [H] | 4.236
- C-H: NC(=S)Nc1c[c]cs1 + hydrogen atom, [H] | 5.014
- C-H: NC(=S)Nc1[c]ccs1 + hydrogen atom, [H] | 5.052
- C-H: NC(=S)Nc1cc[c]s1 + hydrogen atom, [H] | 5.066